**Computed dissociation curves (gas phase, molecules kept rigid in the shapes that they have in contact, zero with the same shapes far apart, ±0.4 kJ/mol)**

**CS/C=C/O and CNC(C)=O (N-methylacetamide), H···O**

distance (Å): energy (kJ/mol)
1.36: -19
1.56: -44
1.76: -49
1.96: -46
2.16: -41
2.46: -32
2.76: -24
3.26: -15
3.76: -9
4.76: -4
5.76: -2
7.76: -1

**[Cl-] (chloride) and CBr (bromomethane), Cl···C**

2.68: -36
2.88: -46
3.08: -49
3.28: -47
3.48: -44
3.78: -38
4.08: -33
4.58: -26
5.08: -20
6.08: -13
7.08: -10
9.08: -6

**C=CC/C=N/O and C1CCOC1 (tetrahydrofuran), H···O**

1.37: -7
1.57: -35
1.77: -40
1.97: -38
2.17: -32
2.47: -23
2.77: -17
3.27: -9
3.77: -5
4.77: -2
5.77: -1
7.77: 0

**N[C@@H]1CC1=O and C=C (ethylene), N···C**

3.11: -8
3.31: -14
3.51: -15
3.71: -14
3.91: -12
4.21: -10
4.51: -7
5.01: -4
5.51: -3
6.51: -1
7.51: 0
9.51: 0

**ClCC(Br)CCl and NC=O (formamide), Cl···C**

3.22: -15
3.42: -22
3.62: -23
3.82: -22
4.02: -20
4.32: -16
4.62: -13
5.12: -9
5.62: -6
6.62: -3
7.62: -2
9.62: -1

**O (water) and O=CC=O (glyoxal), H···O**

1.64: -8
1.84: -20
2.04: -23
2.24: -21
2.44: -18
2.74: -14
3.04: -10
3.54: -6
4.04: -3
5.04: -1
6.04: -1
8.04: 0